**Electron affinities of radicals, computed (isolated molecules, 298.15 K, ±0.5 kcal/mol)**

radical	anion	electron affinity (kcal/mol)
N#C[CH]NC(C(=O)O)c1ccc(C#N)cc1	N#C[CH-]NC(C(=O)O)c1ccc(C#N)cc1	45.4
N#CCN[C](C(=O)O)c1ccc(C#N)cc1	N#CCN[C-](C(=O)O)c1ccc(C#N)cc1	60.7
N#C[CH]NC(CF)C(=O)O	N#C[CH-]NC(CF)C(=O)O	40.4
N#CCN[C](CF)C(=O)O	N#CCN[C-](CF)C(=O)O	50.1
N#C[CH]NC(CN)C(=O)O	N#C[CH-]NC(CN)C(=O)O	38.6
N#CCN[C](CN)C(=O)O	N#CCN[C-](CN)C(=O)O	38.2
N#C[N]C(C(=O)O)c1ccc(F)cc1	N#C[N-]C(C(=O)O)c1ccc(F)cc1	86.1
N#CN[C](C(=O)O)c1ccc(F)cc1	N#CN[C-](C(=O)O)c1ccc(F)cc1	55.9
N#CNC(C([O])=O)c1ccc(F)cc1	N#CNC(C(=O)[O-])c1ccc(F)cc1	107.8
N#C[N]C(C(=O)O)c1ccco1	N#C[N-]C(C(=O)O)c1ccco1	83.3
N#CN[C](C(=O)O)c1ccco1	N#CN[C-](C(=O)O)c1ccco1	55.1
N#CNC(C([O])=O)c1ccco1	N#CNC(C(=O)[O-])c1ccco1	104.5
N#C[N]C(CN)C(=O)O	N#C[N-]C(CN)C(=O)O	77.2
N#CN[C](CN)C(=O)O	N#CN[C-](CN)C(=O)O	43.9
N#CNC(CN)C([O])=O	N#CNC(CN)C(=O)[O-]	103.7